## Computed proton affinities (gas phase, 298.15 K, ±0.5 kcal/mol)

### CC(=O)OC1CC(Cl)OC1=O

ion formed: atom | proton affinity (kcal/mol)
- CC(=O)OC1CC(Cl)OC1=[OH+]: O | 200.1
- CC(=[OH+])OC1CC(Cl)OC1=O: O | 199.9
- CC(=O)[OH+]C1CC(Cl)OC1=O: O | 176.5

### CN(C)c1cscc1C(N)=O

- C[NH+](C)c1cscc1C(N)=O: N | 233.7

### CN=C(C)COC

- C[NH+]=C(C)COC: N | 236.1

### O=P(O)(O)OCCCCc1ccccc1

- OP(O)(=[OH+])OCCCCc1ccccc1: O | 215.9
- O=P(O)(O)[OH+]CCCCc1ccccc1: O | 191.3
- O=P(O)([OH2+])OCCCCc1ccccc1: O | 185.4

### O=C(O)c1cc(CO)no1

- O=C(O)c1cc(CO)[nH+]o1: N | 206.3
- OCc1cc(C(O)=[OH+])on1: O | 191.1
- O=C(O)c1cc(C[OH2+])no1: O | 185.7
- O=C([OH2+])c1cc(CO)no1: O | 170.2

### COC(=O)COC(=O)OC

- COC(=O)COC(=[OH+])OC: O | 204.7
- COC(=O)OCC(=[OH+])OC: O | 204.5

### CC(=O)C1C(F)(F)NC2SCCC21[N+](=O)[O-]

- CC(=O)C1C(F)(F)[NH2+]C2SCCC21[N+](=O)[O-]: N | 204.0
- CC(=[OH+])C1C(F)(F)NC2SCCC21[N+](=O)[O-]: O | 196.7
- CC(=O)C1C(F)(F)NC2[SH+]CCC21[N+](=O)[O-]: S | 193.2

### Oc1cscc1-c1ccccc1

- [OH2+]c1cscc1-c1ccccc1: O | 183.1

### COc1ccc(C(=S)Cc2ccc(Cl)cc2)cc1

- COc1ccc(C(=[SH+])Cc2ccc(Cl)cc2)cc1: S | 219.7
- C[OH+]c1ccc(C(=S)Cc2ccc(Cl)cc2)cc1: O | 183.8

### C[Si](C)(C)C(O)CN

- C[Si](C)(C)C(O)C[NH3+]: N | 225.4

### NCC=CCCCl

- [NH3+]CC=CCCCl: N | 225.4